**Isomers (computed, gas phase, 298.15 K, ±0.8 kJ/mol)**

C4H8O2S

isomer,ΔH relative to the lowest isomer listed (kJ/mol)
OOC/C=C/CS,0
OOC/C=C\CS,3

C7H10O5

isomer,ΔH relative to the lowest isomer listed (kJ/mol)
COC(=O)/C=C/[C@H](O)OC(C)=O,0
COC(=O)/C=C\[C@H](O)OC(C)=O,4